# Deprotonation enthalpies (computed, gas phase, 298.15 K, ±2 kJ/mol)

## O=C(O)COC(=O)c1cccc(S)c1

ion formed                    atom  deprotonation enthalpy (kJ/mol)
O=C(O)COC(=O)c1cccc([S-])c1   S     1380.6
O=C([O-])COC(=O)c1cccc(S)c1   O     1394.2
O=C(O)[CH-]OC(=O)c1cccc(S)c1  C     1496.6

## OCC1COC(c2ccccc2)C1

ion formed              atom  deprotonation enthalpy (kJ/mol)
[O-]CC1COC(c2ccccc2)C1  O     1536.0